## Conformers, computed (gas phase, atoms numbered as in the SMILES, hydrogens last, ±0.4 kJ/mol)

### COC(=O)C(C)(C)CC(F)(F)F

{"conformer": "1", "shape": "C1-O2-C3-O4 2°; O2-C3-C5-C6 171°; C3-C5-C8-C9 66°; C5-C8-C9-F10 -166°", "energy_above_the_lowest_kj_per_mol": 0.0}
{"conformer": "2", "shape": "C1-O2-C3-O4 -1°; O2-C3-C5-C6 107°; C3-C5-C8-C9 73°; C5-C8-C9-F10 75°", "energy_above_the_lowest_kj_per_mol": 0.6}
{"conformer": "3", "shape": "C1-O2-C3-O4 0°; O2-C3-C5-C6 58°; C3-C5-C8-C9 179°; C5-C8-C9-F10 -62°", "energy_above_the_lowest_kj_per_mol": 4.9}
{"conformer": "4", "shape": "C1-O2-C3-O4 -1°; O2-C3-C5-C6 170°; C3-C5-C8-C9 168°; C5-C8-C9-F10 -70°", "energy_above_the_lowest_kj_per_mol": 6.6}
{"conformer": "5", "shape": "C1-O2-C3-O4 0°; O2-C3-C5-C6 -16°; C3-C5-C8-C9 -179°; C5-C8-C9-F10 -177°", "energy_above_the_lowest_kj_per_mol": 9.4}

### COC(=O)C(C)(C)CC=O

{"conformer": "1", "shape": "C1-O2-C3-O4 -2°; O2-C3-C5-C6 96°; C3-C5-C8-C9 58°; C5-C8-C9-O10 -4°", "energy_above_the_lowest_kj_per_mol": 0.0}
{"conformer": "2", "shape": "C1-O2-C3-O4 4°; O2-C3-C5-C6 159°; C3-C5-C8-C9 54°; C5-C8-C9-O10 -6°", "energy_above_the_lowest_kj_per_mol": 0.6}
{"conformer": "3", "shape": "C1-O2-C3-O4 1°; O2-C3-C5-C6 70°; C3-C5-C8-C9 68°; C5-C8-C9-O10 119°", "energy_above_the_lowest_kj_per_mol": 4.8}
{"conformer": "4", "shape": "C1-O2-C3-O4 0°; O2-C3-C5-C6 60°; C3-C5-C8-C9 -180°; C5-C8-C9-O10 0°", "energy_above_the_lowest_kj_per_mol": 5.7}
{"conformer": "5", "shape": "C1-O2-C3-O4 -1°; O2-C3-C5-C6 168°; C3-C5-C8-C9 59°; C5-C8-C9-O10 132°", "energy_above_the_lowest_kj_per_mol": 6.1}

### COC(=O)C(C)(C)CCl

{"conformer": "1", "shape": "C1-O2-C3-O4 2°; O2-C3-C5-C6 -69°; C3-C5-C8-Cl9 58°", "energy_above_the_lowest_kj_per_mol": 0.0}
{"conformer": "2", "shape": "C1-O2-C3-O4 1°; O2-C3-C5-C6 10°; C3-C5-C8-Cl9 -64°", "energy_above_the_lowest_kj_per_mol": 1.6}
{"conformer": "3", "shape": "C1-O2-C3-O4 0°; O2-C3-C5-C6 60°; C3-C5-C8-Cl9 180°", "energy_above_the_lowest_kj_per_mol": 1.6}
{"conformer": "4", "shape": "C1-O2-C3-O4 1°; O2-C3-C5-C6 -173°; C3-C5-C8-Cl9 -180°", "energy_above_the_lowest_kj_per_mol": 3.8}

### COC(=O)C(C)(C)CN

{"conformer": "1", "shape": "C1-O2-C3-O4 0°; O2-C3-C5-C6 50°; C3-C5-C8-N9 -62°; C5-C8-N9-H21 -164°", "energy_above_the_lowest_kj_per_mol": 0.0}
{"conformer": "2", "shape": "C1-O2-C3-O4 1°; O2-C3-C5-C6 -48°; C3-C5-C8-N9 62°; C5-C8-N9-H21 -61°", "energy_above_the_lowest_kj_per_mol": 2.3}
{"conformer": "3", "shape": "C1-O2-C3-O4 3°; O2-C3-C5-C6 -122°; C3-C5-C8-N9 -60°; C5-C8-N9-H21 161°", "energy_above_the_lowest_kj_per_mol": 5.0}
{"conformer": "4", "shape": "C1-O2-C3-O4 -1°; O2-C3-C5-C6 -68°; C3-C5-C8-N9 -179°; C5-C8-N9-H21 83°", "energy_above_the_lowest_kj_per_mol": 7.3}
{"conformer": "5", "shape": "C1-O2-C3-O4 0°; O2-C3-C5-C6 170°; C3-C5-C8-N9 -179°; C5-C8-N9-H21 59°", "energy_above_the_lowest_kj_per_mol": 7.9}

### COC(=O)C(C)(C)CNC(C)=O

{"conformer": "1", "shape": "C1-O2-C3-O4 0°; O2-C3-C5-C6 -60°; C3-C5-C8-N9 62°; C5-C8-N9-C10 104°; C8-N9-C10-C11 -180°", "energy_above_the_lowest_kj_per_mol": 0.0}
{"conformer": "2", "shape": "C1-O2-C3-O4 1°; O2-C3-C5-C6 61°; C3-C5-C8-N9 -62°; C5-C8-N9-C10 -102°; C8-N9-C10-C11 178°", "energy_above_the_lowest_kj_per_mol": 0.2}
{"conformer": "3", "shape": "C1-O2-C3-O4 -8°; O2-C3-C5-C6 36°; C3-C5-C8-N9 -59°; C5-C8-N9-C10 90°; C8-N9-C10-C11 -171°", "energy_above_the_lowest_kj_per_mol": 5.4}
{"conformer": "4", "shape": "C1-O2-C3-O4 -2°; O2-C3-C5-C6 147°; C3-C5-C8-N9 58°; C5-C8-N9-C10 103°; C8-N9-C10-C11 -179°", "energy_above_the_lowest_kj_per_mol": 7.5}

### COC(=O)C(C)(C)CO

{"conformer": "1", "shape": "C1-O2-C3-O4 0°; O2-C3-C5-C6 57°; C3-C5-C8-O9 62°; C5-C8-O9-H21 -67°; hydrogen bond O9-H···O4 2.10 Å", "energy_above_the_lowest_kj_per_mol": 0.0}
{"conformer": "2", "shape": "C1-O2-C3-O4 -1°; O2-C3-C5-C6 139°; C3-C5-C8-O9 59°; C5-C8-O9-H21 -73°", "energy_above_the_lowest_kj_per_mol": 7.3}
{"conformer": "3", "shape": "C1-O2-C3-O4 -2°; O2-C3-C5-C6 63°; C3-C5-C8-O9 -54°; C5-C8-O9-H21 -65°", "energy_above_the_lowest_kj_per_mol": 10.3}
{"conformer": "4", "shape": "C1-O2-C3-O4 0°; O2-C3-C5-C6 -61°; C3-C5-C8-O9 180°; C5-C8-O9-H21 -180°", "energy_above_the_lowest_kj_per_mol": 12.3}